# Reaction enthalpies from bond strengths, calculated (isolated molecules, 298.15 K, bond dissociation enthalpies in kJ/mol, ±2 kJ/mol)

NCC(CCl)CC(=O)O + [H][H] (hydrogen) → CC(CN)CC(=O)O + Cl (hydrogen chloride): ΔH -64 kJ/mol
  broken: C-Cl in NCC(CCl)CC(=O)O 359, H-H in [H][H] (hydrogen) 435
  formed: C-H in CC(CN)CC(=O)O 427, Cl-H in Cl (hydrogen chloride) 431

CC(=O)ON1CCN(C(C)=O)CC1 + ClCl (chlorine) → CC(=O)N1CCN(Cl)CC1 + CC(=O)OCl: ΔH 28 kJ/mol
  broken: N-O in CC(=O)ON1CCN(C(C)=O)CC1 229, Cl-Cl in ClCl (chlorine) 242
  formed: N-Cl in CC(=O)N1CCN(Cl)CC1 246, O-Cl in CC(=O)OCl 197

C#Cn1ccc(N)c1 + S (hydrogen sulfide) → NS + C#Cn1cccc1: ΔH 47 kJ/mol
  broken: N-C in C#Cn1ccc(N)c1 446, S-H in S (hydrogen sulfide) 380
  formed: N-S in NS 279, C-H in C#Cn1cccc1 500